# Computed isomers (gas phase, 298.15 K)

## C9H11FN4O3 (±1.1 kJ/mol)

isomer	relative enthalpy (kJ/mol)
O=C(N[C@H](F)c1nnon1)[C@]12CC[C@H]1COC2	0.0
O=C(N[C@H](F)c1nnon1)[C@@]12CC[C@@H]1COC2	0.1
O=C(N[C@H](F)c1nnon1)[C@@]12CC[C@H]1COC2	106.9
O=C(N[C@H](F)c1nnon1)[C@]12CC[C@@H]1COC2	108.5

## C5H10BrNO (±0.8 kJ/mol)

isomer	relative enthalpy (kJ/mol)
CCOC[N@]1C[C@H]1Br	0.0
CCOC[N@]1C[C@@H]1Br	6.4

## C6H12BrNO (±0.8 kJ/mol)

isomer	relative enthalpy (kJ/mol)
CN(/C=C/Br)CCCO	0.0
CN(/C=C\Br)CCCO	7.0

## C6H8FN (±0.8 kJ/mol)

isomer	relative enthalpy (kJ/mol)
C=C(C)/N=C/C=C/F	0.0
C=C(C)/N=C/C=C\F	0.7
C=C(C)/N=C\C=C\F	9.8
C=C(C)/N=C\C=C/F	11.1

## C13H15N5O3S2 (±4 kJ/mol)

isomer	relative enthalpy (kJ/mol)
COC(=O)c1cc(SC)cc(NN)c1NC(=O)Nc1cscn1	0.0
CS(=O)(=O)c1nsc(/N=C(\CC(N)=O)c2ccccc2CN)n1	27.9
C[C@H](c1nnns1)c1cncnc1S[C@H]1COCC[C@H]1C(=O)O	100.1
O=C(Nc1cc(S(=O)(=O)C2CCNCC2)sn1)c1cccnn1	118.3
CCSc1c(C(=O)Nc2cncnn2)ncc(C)c1S(C)(=O)=O	145.9

## C15H16ClN5O3 (±1.4 kJ/mol)

isomer	relative enthalpy (kJ/mol)
CC(=O)Nc1cc(O[C@H]2c3c(Cl)ncnc3CO[C@H]2CN)ccn1	0.0
CC(=O)Nc1cc(O[C@H]2c3c(Cl)ncnc3CO[C@@H]2CN)ccn1	6.3

## C7H11Cl (±0.8 kJ/mol)

isomer	relative enthalpy (kJ/mol)
ClC/C=C/C1CCC1	0.0
ClC/C=C\C1CCC1	6.2

## C6H11F2NOS (±0.9 kJ/mol)

isomer	relative enthalpy (kJ/mol)
CO[C@@H]1[C@H](C(F)F)SC[C@H]1N	0.0
CO[C@H]1[C@@H](N)CS[C@H]1C(F)F	0.2
CO[C@H]1[C@H](C(F)F)SC[C@H]1N	0.3
CO[C@H]1[C@H](N)CS[C@@H]1C(F)F	4.5